**Bond dissociation enthalpy by substituent (calculated, isolated molecules, 298.15 K, ±0.5 kcal/mol)**

substituent: molecule | product | bond dissociation enthalpy (kcal/mol)
trifluoromethoxy: O=C(O)CNC(=O)NOC(F)(F)F | O=C(O)CNC(=O)[N]OC(F)(F)F + [H] | 92.2
methyl: CNC(=O)NCC(=O)O | C[N]C(=O)NCC(=O)O + [H] | 101.8
ethyl: CCNC(=O)NCC(=O)O | CC[N]C(=O)NCC(=O)O + [H] | 102.2
2-hydroxyethyl: O=C(O)CNC(=O)NCCO | O=C(O)CNC(=O)[N]CCO + [H] | 103.0
2-oxopropyl: CC(=O)CNC(=O)NCC(=O)O | CC(=O)C[N]C(=O)NCC(=O)O + [H] | 105.6
methoxymethyl: COCNC(=O)NCC(=O)O | COC[N]C(=O)NCC(=O)O + [H] | 106.3
H: NC(=O)NCC(=O)O | [NH]C(=O)NCC(=O)O + [H] | 108.4
difluoromethyl: O=C(O)CNC(=O)NC(F)F | O=C(O)CNC(=O)[N]C(F)F + [H] | 109.1

fluoro: NC(Cl)C(=O)OCF | N[C](Cl)C(=O)OCF + [H] | 83.4
acetoxy: CC(=O)OCOC(=O)C(N)Cl | CC(=O)OCOC(=O)[C](N)Cl + [H] | 83.9
methylsulfonyl: CS(=O)(=O)COC(=O)C(N)Cl | CS(=O)(=O)COC(=O)[C](N)Cl + [H] | 84.4
amino: NCOC(=O)C(N)Cl | NCOC(=O)[C](N)Cl + [H] | 84.8
tert-butyl: CC(C)(C)COC(=O)C(N)Cl | CC(C)(C)COC(=O)[C](N)Cl + [H] | 84.8
methyl: CCOC(=O)C(N)Cl | CCOC(=O)[C](N)Cl + [H] | 84.9
mercapto: NC(Cl)C(=O)OCS | N[C](Cl)C(=O)OCS + [H] | 85.0
cyclopropyl: NC(Cl)C(=O)OCC1CC1 | N[C](Cl)C(=O)OCC1CC1 + [H] | 86.2

dimethylamino: CN(C)NC(=S)NCF | CN(C)[NH] + FCN[C]=S | 76.0
amino: NNC(=S)NCF | [NH]N + FCN[C]=S | 77.1
phenyl: FCNC(=S)Nc1ccccc1 | FCN[C]=S + [NH]c1ccccc1 | 78.7
nitro: O=[N+]([O-])NC(=S)NCF | [NH][N+](=O)[O-] + FCN[C]=S | 88.6
ethyl: CCNC(=S)NCF | CC[NH] + FCN[C]=S | 93.0
H: NC(=S)NCF | [NH2] + FCN[C]=S | 94.8
hydroxymethyl: OCNC(=S)NCF | [NH]CO + FCN[C]=S | 95.0
formyl: O=CNC(=S)NCF | [NH]C=O + FCN[C]=S | 101.0